Vibrations, calculated (gas phase, harmonic)

**C(=C/[C@@H]1C[C@H]1C1CC1)/C1CC1, C11H16**

Vibrational wavenumbers, cm⁻¹: 34, 48, 62, 103, 136, 183, 253, 289, 327, 349, 437, 500, 553, 654, 720, 762, 772, 795, 822, 833, 836, 864, 896, 914, 928, 940, 950, 989, 994, 1033, 1048, 1054, 1064, 1076, 1079, 1115, 1125, 1130, 1135, 1139, 1151, 1174, 1203, 1205, 1217, 1228, 1253, 1278, 1314, 1378, 1399, 1435, 1464, 1472, 1474, 1505, 1514, 1523, 1701, 3128, 3138, 3139, 3142, 3142, 3144, 3148, 3149, 3154, 3156, 3188, 3228, 3229, 3231, 3242, 3242
Zero-point energy: 6.548 eV
Entropy at 298.15 K (vibrations below 60 cm^-1 counted as 60): 440.2 J/(mol K)
Rotational constants (GHz): 2.541, 0.498, 0.459

**C(=C\[C@@H]1C[C@H]1C1CC1)/C1CC1, C11H16**

Vibrational wavenumbers, cm⁻¹: 32, 64, 79, 105, 127, 152, 225, 298, 313, 387, 436, 453, 498, 575, 732, 780, 789, 805, 826, 832, 857, 878, 899, 921, 927, 939, 948, 981, 985, 1044, 1050, 1053, 1066, 1074, 1074, 1099, 1115, 1132, 1138, 1152, 1162, 1202, 1203, 1204, 1221, 1224, 1254, 1288, 1329, 1345, 1400, 1414, 1447, 1473, 1473, 1506, 1514, 1521, 1721, 3126, 3133, 3141, 3142, 3143, 3144, 3146, 3148, 3150, 3153, 3168, 3228, 3230, 3233, 3241, 3244
Zero-point energy: 6.541 eV
Entropy at 298.15 K (vibrations below 60 cm^-1 counted as 60): 441.1 J/(mol K)
Rotational constants (GHz): 3.812, 0.389, 0.381